# Computed bond dissociation enthalpy by substituent (gas phase, 298.15 K, ±2 kJ/mol)

substituent,molecule,product,bond dissociation enthalpy (kJ/mol)
H,CC(=O)OC(=O)CCC=O,[CH2]CC(=O)OC(C)=O + [CH]=O,358.0
carboxymethyl,CC(=O)OC(=O)CCC(=O)CC(=O)O,[CH2]CC(=O)OC(C)=O + O=[C]CC(=O)O,363.9
4-cyanophenyl,CC(=O)OC(=O)CCC(=O)c1ccc(C#N)cc1,[CH2]CC(=O)OC(C)=O + N#Cc1ccc([C]=O)cc1,364.9
carboxy,CC(=O)OC(=O)CCC(=O)C(=O)O,[CH2]CC(=O)OC(C)=O + O=[C]C(=O)O,371.6
difluoromethyl,CC(=O)OC(=O)CCC(=O)C(F)F,[CH2]CC(=O)OC(C)=O + O=[C]C(F)F,372.5
acetamido,CC(=O)NC(=O)CCC(=O)OC(C)=O,CC(=O)N[C]=O + [CH2]CC(=O)OC(C)=O,374.2